Weakest bonds of unstable molecules, computed (isolated molecules, 298.15 K, machine-learned potential, ±0.02 eV):

molecule	weakest bond	bond dissociation enthalpy (eV)
CN(C)C1CCCC1C(=O)OO	O-O	1.784
COCC=CN[N+](=O)[O-]	N-N	1.598
CC(=O)OOCF	O-O	1.408
O=[N+]([O-])Nc1cccc(CF)c1	N-N	1.509
O=[N+]([O-])c1ccc(COO)cc1	O-O	1.917
CC(=O)c1ccc(C(=O)OO)cc1	O-O	1.972
CN(C)CC=CN[N+](=O)[O-]	N-N	1.666
C#CCNC(=O)CC(=O)OO	O-O	2.042